**Calculated isomers (isolated molecules, 298.15 K)**

**C7H14O3S (±0.02 eV)**

| isomer | enthalpy above the lowest of these (eV) |
| --- | --- |
| C[S@@](=O)COCOCC1CC1 | 2.861 |
| C=CCCOCOC[S@@](C)=O | 2.619 |
| CC(C)(C)[C@@H]1O[C@H]1S(C)(=O)=O | 1.591 |
| CS(=O)(=O)C[C@@H](O)CC1CC1 | 1.410 |
| CS(=O)(=O)OCCC1CCC1 | 1.294 |
| CC(C)COC(=O)C[S@@](C)=O | 0.690 |
| CS(=O)(=O)[C@@H]1CCC[C@H]1CO | 0.489 |
| CS(=O)(=O)[C@H]1CC[C@@H](O)CC1 | 0.297 |
| CC(C)(C)[C@@H](O)C(=O)OCS | 0.000 |

**C12H14FN3 (±0.011 eV)**

| isomer | enthalpy above the lowest of these (eV) |
| --- | --- |
| CN1C[C@@H](F)[C@@H]2[C@H](/N=N/c3ccccc3)[C@@H]21 | 0.055 |
| CN1C[C@@H](F)[C@@H]2[C@@H](/N=N/c3ccccc3)[C@@H]21 | 0.000 |

**C17H21N3O4 (±0.015 eV)**

| isomer | enthalpy above the lowest of these (eV) |
| --- | --- |
| ON[C@@](O)(c1cc[nH]c1)[C@@H]1C[C@@H](/C=C\c2ccccn2)COCO1 | 0.168 |
| ON[C@@](O)(c1cc[nH]c1)[C@@H]1C[C@H](/C=C\c2ccccn2)COCO1 | 0.080 |
| ON[C@@](O)(c1cc[nH]c1)[C@@H]1C[C@H](/C=C/c2ccccn2)COCO1 | 0.035 |
| ON[C@@](O)(c1cc[nH]c1)[C@@H]1C[C@@H](/C=C/c2ccccn2)COCO1 | 0.000 |

**C15H17ClF3N5 (±0.015 eV)**

| isomer | enthalpy above the lowest of these (eV) |
| --- | --- |
| CC[C@@H]1Cc2nccnc2N([C@H](c2ccn[nH]2)C(F)(F)F)C[C@H]1Cl | 0.075 |
| CC[C@@H]1Cc2nccnc2N([C@@H](c2ccn[nH]2)C(F)(F)F)C[C@@H]1Cl | 0.042 |
| CC[C@@H]1Cc2nccnc2N([C@@H](c2ccn[nH]2)C(F)(F)F)C[C@H]1Cl | 0.008 |
| CC[C@@H]1Cc2nccnc2N([C@H](c2ccn[nH]2)C(F)(F)F)C[C@@H]1Cl | 0.000 |

**C13H10F3N5 (±0.013 eV)**

| isomer | enthalpy above the lowest of these (eV) |
| --- | --- |
| FC(F)(F)/C(=N\c1nnnc2c1CCC2)c1ccccn1 | 0.112 |
| FC(F)(F)/C(=N/c1nnnc2c1CCC2)c1ccccn1 | 0.000 |

**C6H13N3O3 (±0.01 eV)**

| isomer | enthalpy above the lowest of these (eV) |
| --- | --- |
| CN(C)[C@@H]1COCN[C@@H]1[N+](=O)[O-] | 0.048 |
| CN(C)[C@@H]1COCN[C@H]1[N+](=O)[O-] | 0.000 |